One bond to hydrogen stretched or pressed: calculated positions (bohr) and forces (hartree/bohr, ±0.00018); atoms in the order of the SMILES, hydrogens last

molecule	bond	relaxed length (bohr)	length (bohr)	force on H, away from its neighbour (hartree/bohr)	energy above the relaxed shape (hartree)
CC(=O)CCC(=N)c1ccc(Cl)cc1	C1–H17	2.052	2.257	-0.0531	0.0061
C#CC/C=C\S[C@H](C=C)C(C)(C)C	C13–H31	2.057	1.893	0.0725	0.0055
C/C(C=O)=C\c1ccc(F)cc1	C3–H16	2.088	1.920	0.0673	0.0051

CC(=O)CCC(=N)c1ccc(Cl)cc1:

atom x y z Fx Fy Fz
C1 -2.753 2.185 7.133 0.0289 0.0226 0.0307
C2 -1.238 0.446 5.477 0.0016 0.0015 0.0015
O3 1.051 0.419 5.498 0.0000 -0.0005 -0.0006
C4 -2.733 -1.319 3.783 0.0002 -0.0002 0.0005
C5 -1.285 -1.989 1.405 -0.0006 -0.0002 -0.0001
C6 -0.893 0.269 -0.288 -0.0004 0.0007 -0.0003
N7 -2.034 2.327 0.249 0.0002 -0.0004 0.0001
C8 0.821 -0.047 -2.497 0.0002 0.0000 0.0000
C9 1.133 -2.393 -3.660 -0.0001 0.0001 0.0000
C10 2.694 -2.673 -5.751 0.0003 0.0003 -0.0003
C11 3.992 -0.586 -6.668 -0.0003 0.0001 0.0004
Cl12 5.956 -0.917 -9.257 0.0000 -0.0001 0.0000
C13 3.752 1.763 -5.521 -0.0001 0.0001 0.0002
C14 2.169 2.015 -3.445 0.0002 0.0006 -0.0003
H15 -4.204 1.130 8.146 0.0006 0.0005 0.0014
H16 -3.713 3.546 5.920 0.0009 0.0011 0.0009
H17 -1.403 3.260 8.588 -0.0318 -0.0252 -0.0342
H18 -3.114 -3.027 4.884 0.0001 0.0002 -0.0002
H19 -4.544 -0.457 3.330 -0.0004 0.0000 -0.0002
H20 0.555 -2.777 1.891 0.0003 -0.0001 0.0002
H21 -2.304 -3.444 0.351 0.0001 0.0002 0.0002
H22 -1.661 3.684 -1.063 0.0001 -0.0001 0.0000
H23 0.136 -4.027 -2.953 -0.0002 -0.0004 0.0001
H24 2.912 -4.485 -6.662 0.0000 -0.0003 -0.0001
H25 4.807 3.357 -6.237 -0.0001 -0.0002 0.0002
H26 2.026 3.836 -2.524 0.0001 -0.0005 -0.0001

C#CC/C=C\S[C@H](C=C)C(C)(C)C:

atom x y z Fx Fy Fz
C1 -2.491 -2.543 11.010 0.0001 -0.0005 0.0010
C2 -2.745 -1.468 9.019 -0.0001 0.0003 -0.0008
C3 -3.070 -0.192 6.589 0.0006 0.0000 0.0002
C4 -3.578 -2.008 4.465 0.0002 0.0001 0.0002
C5 -2.808 -1.647 2.089 0.0003 0.0003 -0.0001
S6 -1.173 1.043 1.078 0.0002 -0.0001 -0.0003
C7 0.140 -0.169 -1.893 0.0001 -0.0002 0.0003
C8 1.853 -2.341 -1.328 -0.0002 0.0004 0.0000
C9 1.446 -4.688 -2.146 0.0000 -0.0001 -0.0002
C10 1.400 2.006 -3.390 -0.0015 0.0015 -0.0008
C11 -0.547 4.061 -3.962 -0.0006 -0.0003 0.0008
C12 3.622 3.158 -1.952 0.0005 0.0001 0.0002
C13 2.347 0.921 -5.896 -0.0473 0.0476 -0.0100
H14 -2.262 -3.479 12.770 0.0000 0.0001 -0.0004
H15 -1.378 0.914 6.162 -0.0003 -0.0002 -0.0001
H16 -4.623 1.158 6.754 -0.0003 0.0004 0.0001
H17 -4.660 -3.685 4.900 -0.0003 -0.0003 0.0001
H18 -3.238 -3.019 0.636 -0.0001 -0.0002 -0.0001
H19 -1.462 -0.844 -3.010 -0.0001 0.0000 -0.0001
H20 3.465 -1.945 -0.129 0.0002 0.0001 0.0000
H21 2.713 -6.215 -1.671 0.0001 -0.0001 0.0001
H22 -0.170 -5.137 -3.318 -0.0001 0.0000 -0.0001
H23 0.292 5.486 -5.191 0.0002 0.0002 -0.0003
H24 -2.190 3.270 -4.927 0.0004 0.0001 0.0002
H25 -1.205 4.995 -2.251 0.0000 0.0001 -0.0001
H26 4.435 4.693 -3.061 -0.0001 -0.0002 0.0001
H27 3.036 3.929 -0.133 0.0000 -0.0002 -0.0002
H28 5.109 1.773 -1.616 -0.0001 0.0001 0.0000
H29 0.798 0.088 -6.972 -0.0009 0.0011 -0.0001
H30 3.179 2.423 -7.034 -0.0009 0.0011 -0.0003
H31 3.658 -0.417 -5.622 0.0502 -0.0512 0.0109

C/C(C=O)=C\c1ccc(F)cc1:

atom x y z Fx Fy Fz
C1 -1.774 0.827 -4.313 0.0005 -0.0002 0.0001
C2 -3.107 1.181 -1.847 0.0010 -0.0006 -0.0015
C3 -5.725 2.130 -1.949 0.0305 -0.0099 -0.0529
O4 -6.857 2.574 -3.889 -0.0017 0.0008 -0.0050
C5 -2.174 0.783 0.491 -0.0010 0.0006 0.0002
C6 0.310 -0.170 1.239 -0.0002 -0.0004 -0.0005
C7 1.275 0.538 3.597 0.0004 0.0001 0.0002
C8 3.622 -0.292 4.418 0.0002 0.0003 0.0008
C9 4.987 -1.888 2.863 0.0000 -0.0002 -0.0005
F10 7.253 -2.714 3.641 -0.0001 0.0001 0.0001
C11 4.084 -2.682 0.542 -0.0001 0.0002 0.0001
C12 1.742 -1.812 -0.263 0.0006 0.0000 0.0004
H13 0.243 1.183 -4.133 0.0000 0.0000 -0.0002
H14 -2.032 -1.085 -5.040 0.0000 0.0000 0.0001
H15 -2.581 2.109 -5.702 -0.0001 0.0001 0.0000
H16 -6.559 2.400 -0.241 -0.0297 0.0095 0.0596
H17 -3.408 1.280 2.057 0.0003 -0.0001 -0.0002
H18 0.176 1.776 4.796 -0.0001 -0.0001 0.0000
H19 4.389 0.264 6.226 -0.0002 -0.0001 -0.0004
H20 5.197 -3.962 -0.593 -0.0001 0.0000 0.0001
H21 1.010 -2.465 -2.049 -0.0002 -0.0001 -0.0002